# Computed proton affinities (gas phase, 298.15 K, ±1.9 kJ/mol)

## NC1COC(F)C1

ion formed: atom | proton affinity (kJ/mol)
[NH3+]C1COC(F)C1: N | 908.5
NC1C[OH+]C(F)C1: O | 802.3

## NC1COC(N)C1

NC1COC([NH3+])C1: N | 959.7
NC1CC([NH3+])CO1: N | 950.9

## NCC1CC(C=O)CO1

[NH3+]CC1CC(C=O)CO1: N | 968.9
NCC1CC(C=[OH+])CO1: O | 833.2

## NCC1CC(Cl)CO1

[NH3+]CC1CC(Cl)CO1: N | 942.6

## NCC1CC(F)CO1

[NH3+]CC1CC(F)CO1: N | 945.6

## NCC1CC(N)CO1

NC1COC(C[NH3+])C1: N | 994.7
NCC1CC([NH3+])CO1: N | 988.5

## NCC1CC(O)CO1

[NH3+]CC1CC(O)CO1: N | 955.7

## NCC1CC(S)CO1

[NH3+]CC1CC(S)CO1: N | 951.1
NCC1CC([SH2+])CO1: S | 814.5

## NCC1COC(Br)C1

[NH3+]CC1COC(Br)C1: N | 922.6

## NCC1COC(C=O)C1

[NH3+]CC1COC(C=O)C1: N | 959.8
NCC1COC(C=[OH+])C1: O | 840.0

## NCC1COC(CN)C1

NCC1CC(C[NH3+])CO1: N | 1002.6
NCC1COC(C[NH3+])C1: N | 995.6

## NCC1COC(N)C1

NC1CC(C[NH3+])CO1: N | 977.5
NCC1COC([NH3+])C1: N | 976.1
NCC1C[OH+]C(N)C1: O | 921.8